Calculated reaction energies (isolated molecules, 298.15 K, from a machine-learned potential, ±0.6 kcal/mol)

reaction: type; reaction enthalpy (kcal/mol); ΔG (kcal/mol)
- Cc1cscn1 + O[N+](=O)[O-] ⇌ Cc1ncsc1[N+](=O)[O-] + O: nitration of the aromatic ring with nitric acid; -24.3; -23.0
- Cc1cscn1 + O[N+](=O)[O-] ⇌ Cc1csc([N+](=O)[O-])n1 + O: nitration of the aromatic ring with nitric acid; -23.9; -22.8
- Cc1cscn1 + ClCl ⇌ ClCc1cscn1 + Cl: chlorination of a saturated carbon; -25.7; -25.3
- Cc1nc(C#N)cs1 + O[N+](=O)[O-] ⇌ Cc1nc(C#N)c([N+](=O)[O-])s1 + O: nitration of the aromatic ring with nitric acid; -19.1; -17.9
- Cc1nc(C#N)cs1 + C ⇌ C#N + Cc1csc(C)n1: exchange of groups with methane; 5.0; 4.4
- Cc1nc(C#N)cs1 + ClCl ⇌ N#Cc1csc(CCl)n1 + Cl: chlorination of a saturated carbon; -24.6; -23.6
- Cc1nc(C#N)cs1 + O ⇌ Cc1nc(C(N)=O)cs1: addition of water to the C≡N bond; -23.6; -12.4
- Cc1nc(C(C)(C)C)cs1 + ClCl ⇌ Cc1nc(C(C)(C)CCl)cs1 + Cl: chlorination of a saturated carbon; -31.3; -30.7
- Cc1nc(C(C)(C)C)cs1 + O[N+](=O)[O-] ⇌ Cc1nc(C(C)(C)C)c([N+](=O)[O-])s1 + O: nitration of the aromatic ring with nitric acid; -22.6; -20.7
- Cc1nc(C(C)(C)C)cs1 + C ⇌ CC(C)C + Cc1csc(C)n1: exchange of groups with methane; 2.7; 0.5
- Cc1nc(C(C)(C)C)cs1 + ClCl ⇌ Cc1nc(C(C)(C)C)c(Cl)s1 + Cl: chlorination of the aromatic ring; -24.5; -23.9